Reaction thermochemistry, computed (gas phase, 298.15 K, machine-learned potential, ±0.9 kcal/mol)

{"reaction": "O=C(O)CNC(=O)c1cccc(CO)c1 + ClCl → O=C(O)CNC(=O)c1cc(CO)ccc1Cl + Cl", "delta_h_kcal_per_mol": -26.7, "delta_g_kcal_per_mol": -25.9}
{"reaction": "O=C(O)CNC(=O)c1cccc(CO)c1 + CN → CNC(=O)CNC(=O)c1cccc(CO)c1 + O", "delta_h_kcal_per_mol": -7.9, "delta_g_kcal_per_mol": -6.6}